**Reaction enthalpies from bond strengths, calculated (gas phase, 298.15 K, bond dissociation enthalpies in kcal/mol, machine-learned potential, ±0.5 kcal/mol)**

C#COC(F)(F)F + O → C#CO + OC(F)(F)F
Broken: C-O in C#COC(F)(F)F 118.2, O-H in O 118.6
Formed: C-O in C#CO 122.4, O-H in OC(F)(F)F 119.5
ΔH = 236.8 - 241.9 = -5.1 kcal/mol

CC(C)COC(=O)CC(C)C + Br → CC(C)CBr + CC(C)CC(=O)O
Broken: C-O in CC(C)COC(=O)CC(C)C 89.9, Br-H in Br 87.2
Formed: C-Br in CC(C)CBr 71.8, O-H in CC(C)CC(=O)O 109.4
ΔH = 177.1 - 181.2 = -4.1 kcal/mol